**Elephant cut from gallium nitride, Ga30N30, heated, 1.5 ps at each temperature, calculated**

| temperature (K) | bonds left from before heating | pieces | outcome |
| --- | --- | --- | --- |
| 300 | 98% | 1 | bends but holds |
| 700 | 92% | 1 | bends but holds |
| 1100 | 88% | 1 | bends but holds |
| 1600 | 84% | 2 | loses a piece |
| 2200 | 73% | 2 | loses a piece |

Pieces at the end of 1600 K: Ga30N28 and N2

Relaxed (Å):
N -7.04 2.23 -2.15
Ga -5.34 1.58 -3.02
Ga -7.46 0.58 -1.55
Ga -3.08 3.40 -3.47
Ga -6.07 2.69 -0.53
N -5.06 -0.25 -3.72
N -6.59 -0.85 -0.91
N -4.04 2.20 -4.37
N -4.44 1.67 -1.19
N -2.38 4.22 -2.09
N -6.04 2.99 1.24
Ga -5.34 -1.36 -2.30
Ga -3.31 0.45 -4.06
Ga -4.88 -0.08 -0.14
Ga -3.02 3.08 -0.82
Ga -4.38 2.30 1.54
N -4.00 -1.68 -0.99
N -1.81 -0.04 -3.14
N -4.03 0.32 1.52
N -2.60 2.78 0.98
Ga -3.29 -3.50 0.32
Ga -2.50 -0.84 -1.62
Ga -2.97 -1.00 2.30
Ga -2.10 0.99 0.82
N -2.15 -2.45 1.55
N -1.18 -0.17 -0.40
N -1.30 0.10 2.46
Ga -0.58 -1.45 1.06
Ga -0.23 0.35 -2.08
Ga -0.01 1.26 2.75
N 1.25 -1.66 0.92
N 1.28 -0.70 -2.51
N 1.63 1.59 2.15
N 0.84 1.95 -1.54
Ga 2.37 -0.39 1.70
Ga 2.02 -1.23 -0.81
Ga 3.53 1.89 2.81
Ga 2.33 0.80 -3.46
Ga 1.94 1.96 0.12
N 3.38 -2.46 -1.72
N 4.05 0.14 2.50
N 3.59 -0.20 -4.33
N 2.99 0.32 -0.10
N 1.73 2.34 -2.50
N 2.99 3.53 -0.05
Ga 4.90 -1.75 -1.15
Ga 2.89 -1.58 -3.33
Ga 4.75 0.40 0.67
Ga 3.14 3.52 -1.91
Ga 4.50 3.15 0.95
N 5.99 -0.87 -0.06
N 5.85 2.01 0.10
N 4.74 3.79 -2.67
Ga 7.26 0.41 -0.45
Ga 5.95 2.94 -1.58
N 7.39 3.29 -2.73
N 8.87 0.62 -1.21
Ga 8.49 2.00 -2.25
Ga 6.08 4.05 -4.05
N 6.27 4.72 -5.69


**Ladder cut from silicon, H54Si38, heated, 1.5 ps at each temperature**

| temperature (K) | bonds left from before heating | pieces | outcome |
| --- | --- | --- | --- |
| 300 | 100% | 1 | holds its shape |
| 700 | 100% | 1 | holds its shape |
| 1100 | 100% | 1 | holds its shape |
| 1600 | 100% | 1 | holds its shape |
| 2200 | 100% | 1 | holds its shape |